Electron affinities of radicals, calculated (gas phase, 298.15 K, ±1.8 kJ/mol):

| radical | anion | electron affinity (kJ/mol) |
| --- | --- | --- |
| [NH]Nc1c[nH]nn1 | [NH-]Nc1c[nH]nn1 | 53 |
| N[N]c1c[nH]nn1 | N[N-]c1c[nH]nn1 | 80 |
| CCc1ccc([S])nn1 | CCc1ccc([S-])nn1 | 270 |
| [CH2]S(=O)PCF | [CH2-]S(=O)PCF | 202 |
| C=C(C)[CH]C(=O)SC | C=C(C)[CH-]C(=O)SC | 196 |